Computed reaction thermochemistry (isolated molecules, 298.15 K, machine-learned potential, ±0.02 eV)

reaction: heat of reaction (eV) | ΔG (eV)
OB(O)C1CC1Cl ⇌ OB(O)C1=CC1 + hydrogen chloride, Cl: 1.552 | 1.040
OB(O)C1(O)CC1 ⇌ OB(O)C1=CC1 + water, O: 1.388 | 0.857
CSC(Cl)N=CCC(C)=O + hydrogen chloride, Cl ⇌ CSCN=CCC(C)=O + chlorine, ClCl: 1.295 | 1.274
CSCN=CCC(=O)CCl + hydrogen chloride, Cl ⇌ CSCN=CCC(C)=O + chlorine, ClCl: 1.066 | 1.028
Cc1cc(C(C)O)n[nH]1 ⇌ C=Cc1cc(C)[nH]n1 + water, O: 0.425 | -0.059
Cc1cc(CCCl)n[nH]1 ⇌ C=Cc1cc(C)[nH]n1 + hydrogen chloride, Cl: 0.541 | 0.098
CC(O)=CC1(C)CC=CCC1 ⇌ C=C(C)C=C(C)O + 1,3-butadiene, C=CC=C: 1.437 | 0.785
C=C(C)C(Cl)C(C)O ⇌ C=C(C)C=C(C)O + hydrogen chloride, Cl: 0.356 | -0.114
OB(O)C1CCCC(Cl)C1 ⇌ OB(O)C1C=CCCC1 + hydrogen chloride, Cl: 0.662 | 0.186
OB(O)C1CCCC(Br)C1Br ⇌ OB(O)C1C=CCCC1 + bromine, BrBr: 1.349 | 0.833
CN(C)C(C)(C)C=O + hydrogen, [H][H] ⇌ CN(C)C(C)(C)CO: -0.801 | -0.390
CC(C)N(C)C + ethanol, CCO ⇌ CN(C)C(C)(C)CO + methane, C: -0.273 | -0.133
N#CSC(CCO)CCO ⇌ C=CC(CCO)SC#N + water, O: 0.384 | -0.102
C=CCSC#N + 1-propanol, CCCO ⇌ C=CC(CCO)SC#N + methane, C: -0.261 | -0.150
NC(Cl)n1nnnc1Cl + hydrogen chloride, Cl ⇌ NCn1nnnc1Cl + chlorine, ClCl: 1.188 | 1.150
CC(C)C(CCl)C1CO1 ⇌ C=C(C(C)C)C1CO1 + hydrogen chloride, Cl: 0.574 | 0.098
CC(C)C1(C2CO2)CC=CCC1 ⇌ C=C(C(C)C)C1CO1 + 1,3-butadiene, C=CC=C: 1.599 | 0.910
O=C(CCl)N=CS + hydrogen chloride, Cl ⇌ CC(=O)N=CS + chlorine, ClCl: 1.031 | 1.013
CC(=O)NCS ⇌ CC(=O)N=CS + hydrogen, [H][H]: 1.336 | 0.970
ethane, CC + CC(C)CN ⇌ CC(C)(C)CN + methane, C: -0.228 | -0.170
CC(C)(CN)CCl + hydrogen chloride, Cl ⇌ CC(C)(C)CN + chlorine, ClCl: 1.295 | 1.266
O=CN1CCNCC1Cl + hydrogen chloride, Cl ⇌ O=CN1CCNCC1 + chlorine, ClCl: 1.400 | 1.375
O=CN1CCNC(Cl)C1 + hydrogen chloride, Cl ⇌ O=CN1CCNCC1 + chlorine, ClCl: 1.492 | 1.464